**Enthalpies of isomers (calculated, gas phase, 298.15 K)**

**C4H11OPS (±1.4 kJ/mol)**

isomer               relative enthalpy (kJ/mol)
CC[P@@H]C[S@@](C)=O  231.0
CP(C)C[S@@](C)=O     202.4
CP(C)COCS            195.0
CSC[P@@H]CCO         190.6
CSCP(C)(C)=O         0.0

**C9H11NO (±2 kJ/mol)**

isomer            relative enthalpy (kJ/mol)
C=CCOc1cccc(N)c1  25.8
C=Cc1cccc(OCN)c1  13.2
C=Cc1cccc(NCO)c1  0.0

**C7H11NO3 (±0.9 kJ/mol)**

isomer                     relative enthalpy (kJ/mol)
C=CO[C@@H](/C=C\C(N)=O)CO  5.0
C=CO[C@@H](/C=C/C(N)=O)CO  0.0

**C7H8F3NS (±2 kJ/mol)**

isomer                     relative enthalpy (kJ/mol)
N[C@@H](CC(F)(F)F)c1cccs1  15.5
CC(C)c1nc(C(F)(F)F)cs1     0.0

**C10H17NO (±2 kJ/mol)**

isomer                                  relative enthalpy (kJ/mol)
C=CN1CCCC[C@@H]2CCO[C@@H]21             129.6
C1C[C@@H]2[C@@H]3NCC[C@@H]3CO[C@@H]2C1  80.8
C1C[C@@H]2CO[C@@H]3CCN[C@@H]3[C@@H]2C1  79.1
C1CN[C@@]23OCC[C@@H]2CC[C@H]3C1         34.6
C=CC[C@H]1CC[C@H](C(N)=O)CC1            0.0

**C11H23BN2O3 (±1.1 kJ/mol)**

isomer                                           relative enthalpy (kJ/mol)
CN(N)[C@@H]1C[C@@H]2CCC[C@@H](B(O)O)C[C@H]2CO1   6.9
CN(N)[C@@H]1C[C@@H]2CCC[C@H](B(O)O)C[C@@H]2CO1   5.1
CN(N)[C@@H]1C[C@@H]2CCC[C@@H](B(O)O)C[C@@H]2CO1  1.7
CN(N)[C@@H]1C[C@@H]2CCC[C@H](B(O)O)C[C@H]2CO1    0.0

**C15H17Cl2N3O4 (±1.4 kJ/mol)**

isomer                                                              relative enthalpy (kJ/mol)
CC(=O)[C@@]1(Cl)[C@@H](O)[C@@H](CNc2cncc(/C=N\O)c2)[C@@H]1C(=O)CCl  16.1
CC(=O)[C@@]1(Cl)[C@H](C(=O)CCl)[C@H](CNc2cncc(/C=N/O)c2)[C@@H]1O    16.0
CC(=O)[C@@]1(Cl)[C@H](C(=O)CCl)[C@@H](CNc2cncc(/C=N\O)c2)[C@@H]1O   8.0
CC(=O)[C@@]1(Cl)[C@H](O)[C@@H](CNc2cncc(/C=N/O)c2)[C@H]1C(=O)CCl    0.0

**C11H13NO (±1 kJ/mol)**

isomer                   relative enthalpy (kJ/mol)
CCC(=O)/C=C\c1ccc(N)cc1  19.5
CCC(=O)/C=C/c1ccc(N)cc1  0.0